**Calculated conformers (gas phase, atoms numbered as in the SMILES, hydrogens last, ±0.4 kJ/mol)**

COC(=O)c1ccnc(C(C)C)n1

| conformer | shape | ΔE (kJ/mol) |
| --- | --- | --- |
| 1 | C1-O2-C3-O4 0°; O2-C3-C5-C6 -179°; N8-C9-C10-C11 -119° | 0.0 |
| 2 | C1-O2-C3-O4 0°; O2-C3-C5-C6 -180°; N8-C9-C10-C11 -61° | 0.6 |
| 3 | C1-O2-C3-O4 0°; O2-C3-C5-C6 0°; N8-C9-C10-C11 -119° | 4.7 |
| 4 | C1-O2-C3-O4 0°; O2-C3-C5-C6 0°; N8-C9-C10-C11 -62° | 5.5 |

C=C/C=C(/C(=O)CC(=O)O)c1cccs1

| conformer | shape | ΔE (kJ/mol) |
| --- | --- | --- |
| 1 | C1-C2-C3-C4 -178°; C3-C4-C5-O6 9°; C4-C5-C7-C8 164°; C5-C7-C8-O9 -164°; C7-C8-O10-H22 -6°; hydrogen bond O10-H···O6 1.72 Å | 0.0 |
| 2 | C1-C2-C3-C4 -179°; C3-C4-C5-O6 7°; C4-C5-C7-C8 73°; C5-C7-C8-O9 8°; C7-C8-O10-H22 -178° | 0.2 |
| 3 | C1-C2-C3-C4 -178°; C3-C4-C5-O6 7°; C4-C5-C7-C8 56°; C5-C7-C8-O9 -142°; C7-C8-O10-H22 180° | 3.6 |
| 4 | C1-C2-C3-C4 178°; C3-C4-C5-O6 -3°; C4-C5-C7-C8 -175°; C5-C7-C8-O9 -98°; C7-C8-O10-H22 -177° | 4.0 |
| 5 | C1-C2-C3-C4 -179°; C3-C4-C5-O6 176°; C4-C5-C7-C8 -75°; C5-C7-C8-O9 -1°; C7-C8-O10-H22 178° | 10.6 |